A relaxed molecule: calculated positions (Å); atoms in the order of the SMILES, hydrogens last

atom x y z
C1 -0.23 2.26 -1.09
C2 -0.15 1.12 -1.48
C3 -0.02 -0.27 -1.89
C4 0.64 -1.11 -0.81
O5 1.64 -1.75 -0.96
N6 -0.10 -1.14 0.40
C7 0.22 -0.38 1.34
N8 -0.57 -0.44 2.60
O9 -1.48 -1.24 2.69
O10 -0.21 0.37 3.45
H11 -0.32 3.27 -0.77
H12 -1.01 -0.69 -2.09
H13 0.59 -0.36 -2.79
H14 1.01 0.36 1.40

SMILES: C#CCC(=O)/N=C/[N+](=O)[O-]